Conformers of O=S(=O)(CCc1ccccc1)NCS (calculated, isolated molecules, atoms numbered as in the SMILES, hydrogens last, from a machine-learned potential, ±0.4 kJ/mol):

| conformer | shape | ΔE (kJ/mol) |
| --- | --- | --- |
| 1 | O1-S2-C4-C5 174°; S2-C4-C5-C6 66°; C4-C5-C6-C7 68°; O1-S2-N12-C13 48°; S2-N12-C13-S14 -176° | 0.0 |
| 2 | O1-S2-C4-C5 -64°; S2-C4-C5-C6 -178°; C4-C5-C6-C7 -93°; O1-S2-N12-C13 -13°; S2-N12-C13-S14 82° | 2.4 |
| 3 | O1-S2-C4-C5 -47°; S2-C4-C5-C6 -76°; C4-C5-C6-C7 117°; O1-S2-N12-C13 -159°; S2-N12-C13-S14 -172° | 4.1 |
| 4 | O1-S2-C4-C5 -52°; S2-C4-C5-C6 180°; C4-C5-C6-C7 88°; O1-S2-N12-C13 4°; S2-N12-C13-S14 177° | 10.2 |
| 5 | O1-S2-C4-C5 70°; S2-C4-C5-C6 180°; C4-C5-C6-C7 81°; O1-S2-N12-C13 -148°; S2-N12-C13-S14 177° | 10.3 |